Enthalpies of isomers, computed (isolated molecules, 298.15 K)

C14H19BrN4O2S2 (±0.3 kcal/mol)

isomer,enthalpy above the lowest of these (kcal/mol)
CC(=O)Nc1c(C(C)=O)cnnc1S[C@]1(N)CSCC[C@@H](Br)C1,0.0
CC(=O)Nc1c(C(C)=O)cnnc1S[C@]1(N)CSCC[C@H](Br)C1,0.4

C11H15NO2 (±0.2 kcal/mol)

isomer,enthalpy above the lowest of these (kcal/mol)
CO/C(CCO)=N/Cc1ccccc1,0.0
CO/C(CCO)=N\Cc1ccccc1,1.2

C10H6O3 (±0.6 kcal/mol)

isomer,enthalpy above the lowest of these (kcal/mol)
O=C1C=C(c2ccccc2)C(=O)O1,0.0
O=Cc1cc(=O)c2ccccc2o1,19.4
O=Cc1ccc2cc(C=O)oc2c1,22.6
O=C1C=CC(=O)C(c2ccco2)=C1,38.4
C#CC(=O)C(=O)Oc1ccccc1,60.8
C#Cc1cc(OC(C)=O)oc1C#C,96.9

C8H9F2N (±0.2 kcal/mol)

isomer,enthalpy above the lowest of these (kcal/mol)
N#CC/C=C(/C(F)F)C1CC1,0.0
N#CC/C=C(\C(F)F)C1CC1,1.3